Bonds broken and formed, calculated (gas phase, 298.15 K, bond dissociation enthalpies in kcal/mol, machine-learned potential, ±0.5 kcal/mol)

C=Cc1coc(C(C)(C)C)n1 + Cl (hydrogen chloride) -> C=Cc1coc(C(C)(C)CCl)n1 + [H][H] (hydrogen): ΔH 16.1 kcal/mol
  broken: C-H in C=Cc1coc(C(C)(C)C)n1 102.8, Cl-H in Cl (hydrogen chloride) 103.0
  formed: C-Cl in C=Cc1coc(C(C)(C)CCl)n1 85.6, H-H in [H][H] (hydrogen) 104.1

C=Cc1coc(C(N)=O)n1 + O (water) -> C=CO (vinyl alcohol) + NC(=O)c1ncco1: ΔH 13.9 kcal/mol
  broken: C-C in C=Cc1coc(C(N)=O)n1 124.5, O-H in O (water) 118.6
  formed: C-O in C=CO (vinyl alcohol) 109.7, C-H in NC(=O)c1ncco1 119.5

C=Cc1coc(C=C)n1 + OO (hydrogen peroxide) -> C=Cc1coc(O)n1 + C=CO (vinyl alcohol): ΔH -56.1 kcal/mol
  broken: C-C in C=Cc1coc(C=C)n1 125.4, O-O in OO (hydrogen peroxide) 50.1
  formed: C-O in C=Cc1coc(O)n1 121.9, C-O in C=CO (vinyl alcohol) 109.7

C=Cc1coc(C=O)n1 + Cl (hydrogen chloride) -> C=Cc1nc(C=O)oc1Cl + [H][H] (hydrogen): ΔH 18.3 kcal/mol
  broken: C-H in C=Cc1coc(C=O)n1 121.3, Cl-H in Cl (hydrogen chloride) 103.0
  formed: C-Cl in C=Cc1nc(C=O)oc1Cl 101.9, H-H in [H][H] (hydrogen) 104.1

C=Cc1coc(CC)n1 + S (hydrogen sulfide) -> CCc1nc(S)co1 + C=C (ethylene): ΔH 11.4 kcal/mol
  broken: C-C in C=Cc1coc(CC)n1 124.0, S-H in S (hydrogen sulfide) 90.9
  formed: C-S in CCc1nc(S)co1 93.0, C-H in C=C (ethylene) 110.5

C=Cc1coc(CN)n1 + O (water) -> C=CO (vinyl alcohol) + NCc1ncco1: ΔH 14.3 kcal/mol
  broken: C-C in C=Cc1coc(CN)n1 124.4, O-H in O (water) 118.6
  formed: C-O in C=CO (vinyl alcohol) 109.7, C-H in NCc1ncco1 119.0

C=Cc1coc(N(C)C)n1 + ClCl (chlorine) -> Cl (hydrogen chloride) + C=Cc1nc(N(C)C)oc1Cl: ΔH -26.2 kcal/mol
  broken: H-C in C=Cc1coc(N(C)C)n1 119.2, Cl-Cl in ClCl (chlorine) 57.8
  formed: H-Cl in Cl (hydrogen chloride) 103.0, C-Cl in C=Cc1nc(N(C)C)oc1Cl 100.2

C=Cc1coc(NC(C)=O)n1 + OO (hydrogen peroxide) -> CC(=O)Nc1nc(O)co1 + C=CO (vinyl alcohol): ΔH -52.5 kcal/mol
  broken: C-C in C=Cc1coc(NC(C)=O)n1 125.1, O-O in OO (hydrogen peroxide) 50.1
  formed: C-O in CC(=O)Nc1nc(O)co1 118.0, C-O in C=CO (vinyl alcohol) 109.7

C=Cc1cocn1 + F (hydrogen fluoride) -> Fc1cocn1 + C=C (ethylene): ΔH 20.9 kcal/mol
  broken: C-C in C=Cc1cocn1 124.3, F-H in F (hydrogen fluoride) 136.3
  formed: C-F in Fc1cocn1 129.2, C-H in C=C (ethylene) 110.5